## Conformers of Nc1ccc([C@](N)(O)CC=O)cc1, computed (isolated molecules, atoms numbered as in the SMILES, hydrogens last, from a machine-learned potential, ±0.1 kcal/mol)

| conformer | shape | relative energy (kcal/mol) |
| --- | --- | --- |
| 1 | H14-N1-C2-C3 -157°; C4-C5-C6-N7 -40°; C5-C6-N7-H18 -57°; C5-C6-O8-H20 -179°; C5-C6-C9-C10 176°; hydrogen bond O8-H···O11 2.12 Å | 0.00 |
| 2 | H14-N1-C2-C3 -156°; C4-C5-C6-N7 131°; C5-C6-N7-H18 -55°; C5-C6-O8-H20 -72°; C5-C6-C9-C10 67°; hydrogen bond O8-H···O11 1.96 Å | 0.98 |
| 3 | H14-N1-C2-C3 -157°; C4-C5-C6-N7 -37°; C5-C6-N7-H18 -173°; C5-C6-O8-H20 56°; C5-C6-C9-C10 59° | 2.60 |
| 4 | H14-N1-C2-C3 156°; C4-C5-C6-N7 -33°; C5-C6-N7-H18 73°; C5-C6-O8-H20 162°; C5-C6-C9-C10 -67°; hydrogen bond N7-H···O11 2.15 Å | 2.97 |